Calculated bond strengths of C#CCC(C)(C)C#N (isolated molecules, 298.15 K, ±1.9 kJ/mol)

bond: radicals formed, bond dissociation enthalpy (kJ/mol)
C-C: [C]#C + [CH2]C(C)(C)C#N, 529.4
C-C: C#C[CH2] + C[C](C)C#N, 285.9
C-C: C#CC[C](C)C#N + [CH3] (methyl radical), 342.5
C-C: C#CC[C](C)C + [C]#N, 494.8
C-H: [C]#CCC(C)(C)C#N + [H] (hydrogen atom), 558.9
C-H: C#C[CH]C(C)(C)C#N + [H] (hydrogen atom), 380.4
C-H: C#CCC([CH2])(C)C#N + [H] (hydrogen atom), 433.6